# Geometry, calculated (isolated molecules, Å, at the energy minimum)

## C[C@@]12COC[C@@H]1C[C@@H](OCc1nnnn1CO)[C@@H](F)CN2, C12H20FN5O3

41
C[C@@]12COC[C@@H]1C[C@@H](OCc1nnnn1CO)[C@@H](F)CN2
H 2.531 0.237 -0.255
H 2.027 -1.466 -3.207
N -2.038 4.575 0.357
H -1.120 -2.128 -0.014
N 1.482 -1.814 1.218
C -2.891 2.519 1.352
H -0.503 -1.224 1.794
C 0.561 0.895 0.257
C 1.170 -1.142 -1.195
H -0.701 1.298 -2.009
O 2.167 -3.109 -2.008
C -0.342 -2.877 -0.147
O -4.165 2.191 0.880
H -2.375 1.592 1.575
H 0.689 1.983 0.233
H 0.737 -1.150 3.042
H -2.298 0.917 -1.338
H 1.818 0.733 1.965
H 3.217 -1.335 -1.892
O -0.794 0.576 -0.052
C 1.545 0.255 -0.723
F -0.059 1.219 2.502
H -0.496 -3.352 -1.116
H -0.445 -3.638 0.629
N -1.355 4.912 -0.681
H -4.684 2.996 0.815
H 1.632 0.897 -1.603
N -2.116 3.231 0.351
C -1.466 2.781 -0.735
N -0.973 3.811 -1.386
H 0.212 -1.088 -1.715
C 2.083 -3.289 -0.610
H -2.916 3.166 2.225
H 3.053 -3.085 -0.140
C -1.322 1.344 -1.113
C 0.796 0.470 1.690
C 0.549 -0.994 1.981
C 1.055 -2.257 -0.111
H 1.728 -2.628 1.763
H 1.788 -4.318 -0.414
C 2.219 -1.702 -2.164

Rotational constants (GHz): 0.626, 0.179, 0.166

## C[C@@]12COC[C@@H]1C[C@@H](OCc1nnnn1CO)[C@H](F)CN2, C12H20FN5O3

41
C[C@@]12COC[C@@H]1C[C@@H](OCc1nnnn1CO)[C@H](F)CN2
C 1.154 -0.131 1.994
H 2.587 0.227 0.390
C -0.138 -0.695 -2.769
H -0.344 -1.747 -2.970
H -0.814 2.551 1.987
H -1.891 0.424 0.282
C 0.968 0.362 3.435
C -1.331 0.096 -3.188
N -3.189 0.691 -4.048
O 0.605 2.154 -2.273
C -0.757 2.376 -2.168
H 0.817 1.403 -1.704
C -0.569 1.552 2.339
C 1.268 -2.288 0.752
H -0.993 3.349 -2.586
C -0.694 -1.156 -0.494
O 0.178 -0.469 -1.402
O 0.442 1.667 3.325
C 2.497 0.362 1.469
H 0.218 -3.038 -0.956
C -0.002 0.625 1.251
H -1.603 -1.450 -1.027
H 2.020 -1.795 0.140
N 1.123 -1.584 2.010
N -2.704 1.754 -3.500
H 2.590 1.428 1.675
H -1.562 -0.856 1.422
H 0.320 -1.932 2.517
C 0.002 -2.440 -0.066
C -1.100 -0.237 0.649
F -0.922 -3.161 0.693
N -2.358 -0.365 -3.870
H 3.311 -0.169 1.960
H 0.258 -0.292 3.963
H 0.736 -0.391 -3.341
H 1.634 -3.296 0.956
H 0.443 1.238 0.466
N -1.526 1.405 -2.955
H -1.468 1.103 2.782
H 1.898 0.404 3.996
H -1.105 2.320 -1.135

Rotational constants (GHz): 0.514, 0.214, 0.181

## N[C@@H](C(=O)OC[N+](=O)[O-])[N+](=O)[O-], C3H5N3O6

17
N[C@@H](C(=O)OC[N+](=O)[O-])[N+](=O)[O-]
H -2.120 0.785 -2.102
O -3.595 1.866 -0.347
C 0.152 0.189 0.072
H -1.159 1.948 -1.115
O 2.283 -0.131 -1.495
N -2.742 1.027 -0.121
C -1.639 0.976 -1.151
N 1.187 -1.220 1.703
O 3.419 -0.997 0.143
O 0.249 1.224 0.662
O -0.761 -0.072 -0.886
H 0.701 -1.884 -0.204
N 2.387 -0.667 -0.405
H 1.867 -1.934 1.912
H 1.417 -0.366 2.192
C 1.054 -1.003 0.325
O -2.700 0.260 0.818

Rotational constants (GHz): 2.455, 0.494, 0.447

## CS(=O)(=O)/C=C\[C@@H]1C[C@@H]1CO, C7H12O3S

23
CS(=O)(=O)/C=C\[C@@H]1C[C@@H]1CO
C -0.263 0.491 0.971
S 0.703 -1.891 -0.994
H -1.684 -1.874 -1.190
C 0.166 1.874 0.514
O 1.577 -0.748 -1.022
H -2.250 -0.004 0.197
H 2.170 -3.245 0.175
O 0.612 -2.752 -2.134
H -0.280 3.470 -0.834
H 1.190 2.123 0.762
O 0.597 1.972 -1.855
C -0.278 2.380 -0.826
H -0.429 1.951 2.654
H 0.510 -0.072 1.473
C -1.206 -0.296 0.149
H 0.472 -3.707 0.481
C -0.782 1.727 1.660
C 1.169 -2.879 0.393
H 1.174 -2.267 1.290
H -1.305 2.050 -1.025
H -1.821 1.970 1.479
H 0.881 1.066 -1.679
C -0.924 -1.338 -0.641

Rotational constants (GHz): 1.684, 0.662, 0.570

## CS(=O)(=O)/C=C\[C@@H]1C[C@H]1CO, C7H12O3S

23
CS(=O)(=O)/C=C\[C@@H]1C[C@H]1CO
H 0.365 -0.328 0.830
C -1.411 -0.613 -1.299
H -0.951 -3.528 -1.169
H 1.983 1.244 1.687
O 2.189 1.911 -0.271
H -0.165 0.900 2.909
C 0.091 1.840 0.916
H 0.003 -2.787 0.157
H -1.704 1.549 2.179
S 0.025 -1.483 -1.806
H -2.398 0.723 -0.068
H 0.835 -3.573 -1.217
H -2.237 -0.723 -1.986
C -0.038 -3.002 -0.907
O -0.140 -1.785 -3.196
O 1.198 -0.779 -1.361
H 1.842 2.979 1.395
C -1.472 0.176 -0.219
C 1.582 1.998 0.999
C -0.413 0.417 0.762
C -0.692 1.206 2.018
H -0.419 2.584 0.319
H 1.930 1.072 -0.673

Rotational constants (GHz): 1.664, 0.615, 0.525

## O=C(NC1CCOCOCC1)[C@@]12CSCC[C@@H]1CCCO2, C15H25NO4S

46
O=C(NC1CCOCOCC1)[C@@]12CSCC[C@@H]1CCCO2
O -0.104 -1.442 2.804
C -0.719 2.105 0.588
H -1.586 3.295 -2.512
H -2.005 -1.887 3.477
H -1.813 -0.489 2.417
H -0.543 2.507 1.584
C 0.471 -2.603 3.330
H 1.718 3.613 -0.559
C 0.068 -3.374 0.075
C -0.996 -2.274 0.144
H 2.844 4.082 -1.838
H -0.116 1.331 -3.073
C 0.065 1.948 -2.194
C 1.115 3.018 -2.562
H 1.495 -2.320 3.582
O 0.446 -3.680 2.446
H 0.601 -3.265 -0.873
C 2.166 3.300 -1.498
O 0.526 1.527 0.199
H 0.068 -0.548 0.814
C -1.919 -2.370 1.371
C -1.275 2.556 -1.774
S 3.217 1.859 -1.195
H -2.000 -3.417 1.656
H 1.638 2.713 -3.469
H 2.033 0.107 -2.371
H 0.596 3.950 -2.797
H -0.442 -4.339 0.048
N -0.409 -0.951 0.022
H -2.034 1.769 -1.768
C 0.548 0.972 -1.112
H -1.609 -2.394 -0.748
C -1.507 -1.522 2.574
C -0.284 -0.331 -1.169
C -1.185 3.169 -0.384
H -2.919 -2.032 1.089
H 2.269 -0.237 -0.652
H -0.070 -2.937 4.218
C 1.988 0.534 -1.370
H -0.489 4.011 -0.376
H 1.808 -4.197 1.019
H -1.484 1.323 0.661
H -2.156 3.545 -0.060
H 1.626 -2.455 1.258
O -0.727 -0.769 -2.220
C 1.083 -3.402 1.198

Rotational constants (GHz): 0.517, 0.185, 0.174